# Conformers (calculated, gas phase, atoms numbered as in the SMILES, hydrogens last, ±0.1 kcal/mol)

## C=C[C@@H](O/C=C/F)[C@@H]1CO1

{"conformer": "1", "shape": "C1-C2-C3-O4 -4°; C2-C3-O4-C5 -82°; C3-O4-C5-C6 10°; C2-C3-C8-C9 140°", "relative_energy_kcal_per_mol": 0.00}
{"conformer": "2", "shape": "C1-C2-C3-O4 136°; C2-C3-O4-C5 -75°; C3-O4-C5-C6 3°; C2-C3-C8-C9 38°", "relative_energy_kcal_per_mol": 0.10}
{"conformer": "3", "shape": "C1-C2-C3-O4 120°; C2-C3-O4-C5 -69°; C3-O4-C5-C6 -143°; C2-C3-C8-C9 36°", "relative_energy_kcal_per_mol": 0.29}
{"conformer": "4", "shape": "C1-C2-C3-O4 139°; C2-C3-O4-C5 -78°; C3-O4-C5-C6 6°; C2-C3-C8-C9 -103°", "relative_energy_kcal_per_mol": 0.41}
{"conformer": "5", "shape": "C1-C2-C3-O4 131°; C2-C3-O4-C5 -167°; C3-O4-C5-C6 -142°; C2-C3-C8-C9 148°", "relative_energy_kcal_per_mol": 0.90}

## C=C[C@@H](O/C=C\F)[C@H]1CO1

{"conformer": "1", "shape": "C1-C2-C3-O4 -3°; C2-C3-O4-C5 -169°; C3-O4-C5-C6 170°; C2-C3-C8-C9 88°", "relative_energy_kcal_per_mol": 0.00}
{"conformer": "2", "shape": "C1-C2-C3-O4 130°; C2-C3-O4-C5 -172°; C3-O4-C5-C6 179°; C2-C3-C8-C9 89°", "relative_energy_kcal_per_mol": 0.61}
{"conformer": "3", "shape": "C1-C2-C3-O4 122°; C2-C3-O4-C5 -66°; C3-O4-C5-C6 -164°; C2-C3-C8-C9 -134°", "relative_energy_kcal_per_mol": 1.02}
{"conformer": "4", "shape": "C1-C2-C3-O4 125°; C2-C3-O4-C5 -69°; C3-O4-C5-C6 -21°; C2-C3-C8-C9 91°", "relative_energy_kcal_per_mol": 1.09}
{"conformer": "5", "shape": "C1-C2-C3-O4 123°; C2-C3-O4-C5 -69°; C3-O4-C5-C6 -179°; C2-C3-C8-C9 87°", "relative_energy_kcal_per_mol": 1.17}

## C=C[C@@H](O/C=C\F)OC(C)=O

{"conformer": "1", "shape": "C1-C2-C3-O4 126°; C2-C3-O4-C5 -168°; C3-O4-C5-C6 -165°; C2-C3-O8-C9 141°; C3-O8-C9-C10 180°", "relative_energy_kcal_per_mol": 0.00}
{"conformer": "2", "shape": "C1-C2-C3-O4 -131°; C2-C3-O4-C5 -164°; C3-O4-C5-C6 -168°; C2-C3-O8-C9 142°; C3-O8-C9-C10 179°", "relative_energy_kcal_per_mol": 0.34}
{"conformer": "3", "shape": "C1-C2-C3-O4 137°; C2-C3-O4-C5 -171°; C3-O4-C5-C6 0°; C2-C3-O8-C9 91°; C3-O8-C9-C10 176°", "relative_energy_kcal_per_mol": 0.87}
{"conformer": "4", "shape": "C1-C2-C3-O4 3°; C2-C3-O4-C5 -169°; C3-O4-C5-C6 -171°; C2-C3-O8-C9 85°; C3-O8-C9-C10 178°", "relative_energy_kcal_per_mol": 1.10}
{"conformer": "5", "shape": "C1-C2-C3-O4 6°; C2-C3-O4-C5 -170°; C3-O4-C5-C6 -1°; C2-C3-O8-C9 87°; C3-O8-C9-C10 174°", "relative_energy_kcal_per_mol": 1.34}

## C=C[C@@H](O/C=C\N(C)C)C(C)C

{"conformer": "1", "shape": "C1-C2-C3-O4 -5°; C2-C3-O4-C5 -79°; C3-O4-C5-C6 -169°; C5-C6-N7-C8 159°; C2-C3-C10-C11 170°", "relative_energy_kcal_per_mol": 0.00}
{"conformer": "2", "shape": "C1-C2-C3-O4 121°; C2-C3-O4-C5 -70°; C3-O4-C5-C6 -172°; C5-C6-N7-C8 -35°; C2-C3-C10-C11 59°", "relative_energy_kcal_per_mol": 0.24}
{"conformer": "3", "shape": "C1-C2-C3-O4 0°; C2-C3-O4-C5 -162°; C3-O4-C5-C6 -159°; C5-C6-N7-C8 159°; C2-C3-C10-C11 66°", "relative_energy_kcal_per_mol": 0.51}
{"conformer": "4", "shape": "C1-C2-C3-O4 128°; C2-C3-O4-C5 -68°; C3-O4-C5-C6 175°; C5-C6-N7-C8 -42°; C2-C3-C10-C11 68°", "relative_energy_kcal_per_mol": 0.53}
{"conformer": "5", "shape": "C1-C2-C3-O4 130°; C2-C3-O4-C5 -67°; C3-O4-C5-C6 168°; C5-C6-N7-C8 176°; C2-C3-C10-C11 68°", "relative_energy_kcal_per_mol": 0.57}